# Vibrations of C=C[C@@]1(N(C)c2ccccc2B(O)O)C[C@@](F)(Br)N[C@@H]1C(F)(F)F, C14H16BBrF4N2O2, calculated (gas phase, harmonic)

Vibrational wavenumbers, cm⁻¹: 36, 38, 60, 65, 74, 90, 101, 108, 117, 124, 141, 166, 186, 188, 220, 229, 248, 257, 262, 293, 320, 332, 353, 356, 372, 389, 412, 441, 452, 471, 482, 501, 531, 544, 566, 568, 589, 599, 612, 657, 669, 695, 711, 720, 773, 778, 784, 801, 826, 856, 866, 901, 908, 948, 953, 981, 1003, 1008, 1014, 1022, 1050, 1065, 1078, 1085, 1095, 1118, 1123, 1134, 1148, 1164, 1179, 1182, 1184, 1213, 1218, 1245, 1271, 1295, 1300, 1302, 1314, 1323, 1338, 1354, 1392, 1410, 1427, 1455, 1464, 1474, 1486, 1491, 1502, 1517, 1526, 1618, 1644, 1681, 3020, 3079, 3086, 3117, 3155, 3158, 3161, 3170, 3182, 3193, 3206, 3234, 3247, 3615, 3666, 3858
Zero-point energy: 8.170 eV
Entropy at 298.15 K (vibrations below 60 cm^-1 counted as 60): 660.6 J/(mol K)
Rotational constants (GHz): 0.385, 0.130, 0.121